## Electron affinities of radicals, computed (gas phase, 298.15 K, from a machine-learned potential, ±0.02 eV)

{"radical": "C#CCN1C=C[N]C=C1", "anion": "C#CCN1C=C[N-]C=C1", "electron_affinity_ev": 0.636}
{"radical": "c1ccc(N2CC[N]CC2)cc1", "anion": "c1ccc(N2CC[N-]CC2)cc1", "electron_affinity_ev": 1.146}
{"radical": "[CH2]C(=O)NC(C)CCC(C)C", "anion": "[CH2-]C(=O)NC(C)CCC(C)C", "electron_affinity_ev": 1.621}
{"radical": "[CH2]C(=O)OCSCN(C)C", "anion": "[CH2-]C(=O)OCSCN(C)C", "electron_affinity_ev": 2.175}
{"radical": "[C]#CCN1C=CNC=C1", "anion": "[C-]#CCN1C=CNC=C1", "electron_affinity_ev": 2.545}
{"radical": "CC(=O)[N]C(C)CCC(C)C", "anion": "CC(=O)[N-]C(C)CCC(C)C", "electron_affinity_ev": 2.774}
{"radical": "[CH2]C(=O)OC(=O)CCC(=O)CC(=O)O", "anion": "[CH2-]C(=O)OC(=O)CCC(=O)CC(=O)O", "electron_affinity_ev": 2.833}
{"radical": "CC(=O)OC(=O)[CH]CC(=O)CC(=O)O", "anion": "CC(=O)OC(=O)[CH-]CC(=O)CC(=O)O", "electron_affinity_ev": 2.853}
{"radical": "FC(F)(F)c1ccc2c(c1)[N]C=C2Br", "anion": "FC(F)(F)c1ccc2c(Br)c[n-]c2c1", "electron_affinity_ev": 3.141}
{"radical": "CC(=O)OC(=O)CCC(=O)[CH]C(=O)O", "anion": "CC(=O)OC(=O)CCC(=O)[CH-]C(=O)O", "electron_affinity_ev": 3.407}
{"radical": "CC(=O)OC(=O)CCC(=O)CC([O])=O", "anion": "CC(=O)OC(=O)CCC(=O)CC(=O)[O-]", "electron_affinity_ev": 4.218}